Calculated positions (Å), a relaxed molecule. Atoms in the order of the SMILES, hydrogens last

atom x y z
C1 2.40 0.84 1.87
C2 1.77 2.01 1.75
C3 0.49 2.21 1.00
O4 0.01 0.98 0.55
C5 -1.34 1.01 0.13
C6 -1.71 -0.29 -0.50
C7 -0.86 -1.29 -0.75
C8 -1.26 -2.59 -1.36
C9 -1.21 -3.72 -0.33
O10 -2.15 -3.52 0.71
S11 0.72 3.42 -0.35
C12 1.95 2.53 -1.32
H13 1.99 -0.06 1.43
H14 3.33 0.77 2.41
H15 2.18 2.91 2.19
H16 -0.25 2.70 1.65
H17 -1.99 1.21 0.99
H18 -1.48 1.83 -0.59
H19 -2.75 -0.38 -0.79
H20 0.17 -1.18 -0.46
H21 -2.28 -2.53 -1.76
H22 -0.59 -2.85 -2.19
H23 -1.48 -4.67 -0.80
H24 -0.20 -3.81 0.07
H25 -2.02 -2.62 1.04
H26 2.08 3.08 -2.24
H27 1.59 1.53 -1.54
H28 2.90 2.47 -0.79

Bonds of each atom but hydrogen, with their lengths:
C1: C2 1.33, H13 1.08, H14 1.08
C2: C1 1.33, C3 1.50, H15 1.08
C3: C2 1.50, O4 1.39, S11 1.83, H16 1.10
O4: C3 1.39, C5 1.41
C5: O4 1.41, C6 1.49, H17 1.10, H18 1.10
C6: C5 1.49, C7 1.34, H19 1.08
C7: C6 1.34, C8 1.49, H20 1.08
C8: C7 1.49, C9 1.53, H21 1.10, H22 1.10
C9: C8 1.53, O10 1.42, H23 1.09, H24 1.09
O10: C9 1.42, H25 0.97
S11: C3 1.83, C12 1.80
C12: S11 1.80, H26 1.08, H27 1.09, H28 1.09

Double bonds: C1=C2, C6=C7

C3 [C@H]: H16, O4, S11 anticlockwise seen from C2
C6=C7 E: C5 and C8 on opposite sides

SMILES: C=C[C@H](OC/C=C/CCO)SC